Distorted molecules: calculated positions (Å) and forces (eV/Å, ±0.009); atoms in the order of the SMILES, hydrogens last

## N#CC#CCc1cccs1

Energy above the relaxed shape: 3.689 eV

15
positions, forces
N -4.876 0.574 2.141 3.788 -0.028 -4.011
C -3.996 0.567 1.299 -1.586 -0.067 3.031
C -2.784 0.563 0.508 -20.026 -1.128 14.566
C -1.946 0.636 -0.140 20.269 0.857 -15.610
C -0.614 0.594 -1.098 -5.326 4.993 0.933
C 0.502 0.182 -0.376 5.658 -5.556 0.189
C 1.309 -1.038 -0.792 -1.851 4.660 2.669
C 2.437 -1.070 0.082 -0.134 -5.755 -5.639
C 2.667 -0.101 0.861 1.382 2.754 5.085
S 1.343 0.869 0.952 -2.325 2.961 -0.068
H -0.512 1.730 -1.405 -0.188 -2.077 0.394
H -0.870 0.071 -1.997 0.105 -0.616 -0.211
H 0.977 -1.616 -1.621 0.238 -0.595 -0.243
H 3.166 -1.838 0.031 0.413 -0.866 -0.275
H 3.378 -0.156 1.706 -0.416 0.462 -0.810

## CSCC(C)(C)C

Energy above the relaxed shape: 0.158 eV

21
positions, forces
C 2.204 1.049 -1.638 -0.029 0.008 -0.005
S 1.769 -0.642 -1.192 -0.008 -0.001 -0.001
C -0.028 -0.493 -1.008 -0.017 -0.036 0.013
C -0.558 -0.295 0.418 -0.043 0.049 0.123
C -0.200 -1.502 1.279 -0.004 -0.032 0.005
C -2.079 -0.171 0.325 -0.877 0.222 2.133
C 0.016 0.970 1.049 -0.006 0.009 -0.034
H 1.976 1.749 -0.838 -0.001 -0.001 0.007
H 3.276 1.057 -1.820 0.023 -0.001 -0.006
H 1.690 1.347 -2.549 0.001 -0.002 0.006
H -0.356 0.324 -1.654 -0.004 0.016 -0.016
H -0.448 -1.416 -1.415 0.005 0.012 -0.004
H -0.621 -2.418 0.857 0.004 0.011 0.008
H 0.880 -1.623 1.348 0.006 0.001 -0.005
H -0.598 -1.381 2.287 0.003 0.005 -0.014
H -2.517 -1.062 -0.128 -0.040 0.006 0.090
H -2.366 0.692 -0.277 -0.043 0.041 0.074
H -2.556 -0.038 1.417 1.020 -0.287 -2.389
H -0.232 1.852 0.455 0.003 -0.009 0.003
H -0.395 1.111 2.048 -0.010 -0.002 0.009
H 1.100 0.901 1.135 0.018 -0.008 0.003